Acidities (computed, isolated molecules, 298.15 K, ±2 kJ/mol)

C=Cc1ccc(C(C)=O)cn1

ion formed,atom,deprotonation enthalpy (kJ/mol)
C=Cc1ccc(C([CH2-])=O)cn1,C,1494.3

CSCC(CCS(C)(=O)=O)C(C)C

ion formed,atom,deprotonation enthalpy (kJ/mol)
CSCC(C[CH-]S(C)(=O)=O)C(C)C,C,1520.7
[CH2-]S(=O)(=O)CCC(CSC)C(C)C,C,1523.2

COC(=O)C(O)CO

ion formed,atom,deprotonation enthalpy (kJ/mol)
COC(=O)C([O-])CO,O,1504.2
COC(=O)C(O)C[O-],O,1505.5
COC(=O)[C-](O)CO,C,1529.9

C=C(C)C1NC(=O)C1OC(C)=O

ion formed,atom,deprotonation enthalpy (kJ/mol)
C=C(C)C1[N-]C(=O)C1OC(C)=O,N,1458.4
C=C(C)C1NC(=O)C1OC([CH2-])=O,C,1506.6
C=C(C)C1NC(=O)[C-]1OC(C)=O,C,1523.9

CSCC(=O)C(=O)O

ion formed,atom,deprotonation enthalpy (kJ/mol)
CS[CH-]C(=O)C(=O)O,C,1390.1
CSCC(=O)C(=O)[O-],O,1391.2

NCc1cccc(C=CCS)c1

ion formed,atom,deprotonation enthalpy (kJ/mol)
NCc1cccc(C=CC[S-])c1,S,1439.5
[NH-]Cc1cccc(C=CCS)c1,N,1620.6

CN(C)CN=CCS(C)(=O)=O

ion formed,atom,deprotonation enthalpy (kJ/mol)
CN(C)CN=C[CH-]S(C)(=O)=O,C,1430.7
[CH2-]S(=O)(=O)CC=NCN(C)C,C,1511.4

NC1CC(=O)N(C=O)C1

ion formed,atom,deprotonation enthalpy (kJ/mol)
NC1[CH-]C(=O)N(C=O)C1,C,1477.1
[NH-]C1CC(=O)N(C=O)C1,N,1573.7